Enthalpies of isomers, computed (gas phase, 298.15 K):

C9H14O2S (±0.2 kcal/mol)

isomer,relative enthalpy (kcal/mol)
C=C[C@H](O/C=C\C1CC1)[S@](C)=O,0.0
C=C[C@H](O/C=C\C1CC1)[S@@](C)=O,0.1
C=C[C@H](O/C=C/C1CC1)[S@@](C)=O,1.5
C=C[C@H](O/C=C/C1CC1)[S@](C)=O,1.7

C10H20BNO4S (±0.3 kcal/mol)

isomer,relative enthalpy (kcal/mol)
CS(=O)(=O)[C@H]1CC[C@@H]2CCNC[C@@]2(B(O)O)C1,0.0
CS(=O)(=O)[C@H]1CC[C@H]2CCNC[C@]2(B(O)O)C1,6.8
CS(=O)(=O)[C@H]1CC[C@@H]2CCNC[C@]2(B(O)O)C1,8.7
CS(=O)(=O)[C@H]1CC[C@H]2CCNC[C@@]2(B(O)O)C1,14.5

C9H13F2NO4S2 (±0.3 kcal/mol)

isomer,relative enthalpy (kcal/mol)
COC(=O)[C@]12C[C@H](C(F)F)[C@H]1CS[C@@H]2S(N)(=O)=O,0.0
COC(=O)[C@]12C[C@H](C(F)F)[C@H]1CS[C@H]2S(N)(=O)=O,2.7
COC(=O)[C@]12C[C@H](C(F)F)[C@@H]1CS[C@@H]2S(N)(=O)=O,25.1

C7H10FNO (±0.5 kcal/mol)

isomer,relative enthalpy (kcal/mol)
CC(=O)N[C@H]1CCC=C1F,0.0
C#CCCC(=O)N(C)CF,33.7

C14H21N3S2 (±0.3 kcal/mol)

isomer,relative enthalpy (kcal/mol)
NNc1cccc(CS[C@H]2CC[C@H]3SCNC[C@@H]32)c1,0.0
NNc1cccc(CS[C@H]2CC[C@@H]3SCNC[C@@H]32)c1,2.7
NNc1cccc(CS[C@H]2CC[C@@H]3SCNC[C@H]32)c1,2.8
NNc1cccc(CS[C@H]2CC[C@H]3SCNC[C@H]32)c1,2.8

C10H14O2 (±0.2 kcal/mol)

isomer,relative enthalpy (kcal/mol)
C=C(C)[C@H](C=O)/C=C/CC(C)=O,0.0
C=C(C)[C@H](C=O)/C=C\CC(C)=O,0.2